Tautomeric equilibria, computed (isolated molecules, 298.15 K, ±3 kJ/mol)

{"tautomer_a": "O=C(NCS)OCCc1ccccc1", "tautomer_b": "OC(=NCS)OCCc1ccccc1", "delta_h_a_to_b_kj_per_mol": 84.6, "delta_g_a_to_b_kj_per_mol": 83.6, "b_at_equilibrium": "<1"}